Tautomers (computed, gas phase, 298.15 K, ±4 kJ/mol)

{"tautomer_a": "CCc1coc(C=Cn2cncn2)c1NC(=O)c1cnccn1", "tautomer_b": "CCc1coc(C=Cn2cncn2)c1N=C(O)c1cnccn1", "delta_h_a_to_b_kj_per_mol": 43, "delta_g_a_to_b_kj_per_mol": 43}